Computed conformers (isolated molecules, atoms numbered as in the SMILES, hydrogens last, from a machine-learned potential, ±0.004 eV)

O=C(O)CCCCCC(=O)O

conformer: shape | ΔE (eV)
1: O1-C2-O3-H12 1°; O1-C2-C4-C5 17°; C2-C4-C5-C6 71°; C4-C5-C6-C7 -168°; C5-C6-C7-C8 71° | 0.000
2: O1-C2-O3-H12 0°; O1-C2-C4-C5 3°; C2-C4-C5-C6 177°; C4-C5-C6-C7 67°; C5-C6-C7-C8 178° | 0.007
3: O1-C2-O3-H12 -1°; O1-C2-C4-C5 -13°; C2-C4-C5-C6 -68°; C4-C5-C6-C7 -63°; C5-C6-C7-C8 -175° | 0.013
4: O1-C2-O3-H12 1°; O1-C2-C4-C5 14°; C2-C4-C5-C6 71°; C4-C5-C6-C7 -174°; C5-C6-C7-C8 -63° | 0.022
5: O1-C2-O3-H12 1°; O1-C2-C4-C5 11°; C2-C4-C5-C6 71°; C4-C5-C6-C7 -180°; C5-C6-C7-C8 -179° | 0.023

OCCCCCCC(F)(F)F

1: H12-O1-C2-C3 -180°; O1-C2-C3-C4 -63°; C2-C3-C4-C5 -179°; C3-C4-C5-C6 179°; C4-C5-C6-C7 -180° | 0.000
2: H12-O1-C2-C3 -180°; O1-C2-C3-C4 180°; C2-C3-C4-C5 -180°; C3-C4-C5-C6 180°; C4-C5-C6-C7 180° | 0.013
3: H12-O1-C2-C3 -66°; O1-C2-C3-C4 -61°; C2-C3-C4-C5 179°; C3-C4-C5-C6 -180°; C4-C5-C6-C7 -179° | 0.014
4: H12-O1-C2-C3 177°; O1-C2-C3-C4 57°; C2-C3-C4-C5 61°; C3-C4-C5-C6 176°; C4-C5-C6-C7 180° | 0.016
5: H12-O1-C2-C3 -179°; O1-C2-C3-C4 63°; C2-C3-C4-C5 180°; C3-C4-C5-C6 58°; C4-C5-C6-C7 57° | 0.022

OCCCCCCCl

1: H9-O1-C2-C3 180°; O1-C2-C3-C4 63°; C2-C3-C4-C5 179°; C3-C4-C5-C6 -179°; C4-C5-C6-C7 -179° | 0.000
2: H9-O1-C2-C3 177°; O1-C2-C3-C4 56°; C2-C3-C4-C5 60°; C3-C4-C5-C6 175°; C4-C5-C6-C7 176° | 0.006
3: H9-O1-C2-C3 69°; O1-C2-C3-C4 -64°; C2-C3-C4-C5 -179°; C3-C4-C5-C6 -179°; C4-C5-C6-C7 179° | 0.008
4: H9-O1-C2-C3 -180°; O1-C2-C3-C4 -179°; C2-C3-C4-C5 180°; C3-C4-C5-C6 -179°; C4-C5-C6-C7 178° | 0.010
5: H9-O1-C2-C3 66°; O1-C2-C3-C4 61°; C2-C3-C4-C5 -179°; C3-C4-C5-C6 180°; C4-C5-C6-C7 180° | 0.013

C#CCCCCC(C)(C)C

1: C2-C3-C4-C5 -64°; C3-C4-C5-C6 180°; C4-C5-C6-C7 179°; C5-C6-C7-C8 -60° | 0.000
2: C2-C3-C4-C5 -179°; C3-C4-C5-C6 -180°; C4-C5-C6-C7 180°; C5-C6-C7-C8 180° | 0.007
3: C2-C3-C4-C5 56°; C3-C4-C5-C6 60°; C4-C5-C6-C7 176°; C5-C6-C7-C8 60° | 0.011
4: C2-C3-C4-C5 -175°; C3-C4-C5-C6 -65°; C4-C5-C6-C7 -175°; C5-C6-C7-C8 63° | 0.035
5: C2-C3-C4-C5 64°; C3-C4-C5-C6 -176°; C4-C5-C6-C7 97°; C5-C6-C7-C8 -174° | 0.073